## Reaction energies (calculated, gas phase, 298.15 K, ±0.02 to 0.05 eV)

reaction: type | reaction enthalpy (eV) | ΔG (eV) | log10 K
O=C1C=C(C(F)(F)F)C(=O)O1 + hydrogen bromide, Br ⇌ O=C1CC(Br)(C(F)(F)F)C(=O)O1: addition of hydrogen bromide to the C=C bond | -0.511 | -0.026 | 0.4
O=C1C=C(C(F)(F)F)C(=O)O1 + hydrogen chloride, Cl ⇌ O=C1OC(=O)C(C(F)(F)F)C1Cl: addition of hydrogen chloride to the C=C bond | -0.411 | 0.060 | -1.0
Oc1ncc(Cc2ccccc2)cn1 + chlorine, ClCl ⇌ Oc1ncc(Cc2cccc(Cl)c2)cn1 + hydrogen chloride, Cl: chlorination of the aromatic ring | -1.271 | -1.237 | 20.9
Oc1ncc(Cc2ccccc2)cn1 + chlorine, ClCl ⇌ Oc1ncc(Cc2ccc(Cl)cc2)cn1 + hydrogen chloride, Cl: chlorination of the aromatic ring | -1.263 | -1.234 | 20.9
CS(=O)(=O)C[SiH2]Br + chlorine, ClCl ⇌ CS(=O)(=O)C(Cl)[SiH2]Br + hydrogen chloride, Cl: chlorination of a saturated carbon | -0.987 | -0.952 | 16.1
CS(=O)(=O)C[SiH2]Br + chlorine, ClCl ⇌ O=S(=O)(CCl)C[SiH2]Br + hydrogen chloride, Cl: chlorination of a saturated carbon | -0.993 | -0.968 | 16.4
C#CNC(N)C(=O)O ⇌ C#CNCN + carbon dioxide, O=C=O: loss of carbon dioxide | -0.237 | -0.720 | 12.2
C#CNC(N)C(=O)O + chlorine, ClCl ⇌ C#CNC(N)(Cl)C(=O)O + hydrogen chloride, Cl: chlorination of a saturated carbon | -1.314 | -1.297 | 21.9
N#CCCC(=O)N=Cc1ccc(C(F)(F)F)cc1 + nitric acid, O[N+](=O)[O-] ⇌ N#CCCC(=O)N=Cc1ccc(C(F)(F)F)c([N+](=O)[O-])c1 + water, O: nitration of the aromatic ring with nitric acid | -0.884 | -0.803 | 13.6
N#CCCC(=O)N=Cc1ccc(C(F)(F)F)cc1 + methane, C ⇌ C=NC(=O)CCC#N + Cc1ccc(C(F)(F)F)cc1: exchange of groups with methane | 0.456 | 0.309 | -5.2
CNCN(C)C + chlorine, ClCl ⇌ CNCN(C)CCl + hydrogen chloride, Cl: chlorination of a saturated carbon | -1.520 | -1.505 | 25.4
CNCN(C)C + chlorine, ClCl ⇌ CNC(Cl)N(C)C + hydrogen chloride, Cl: chlorination of a saturated carbon | -1.609 | -1.592 | 26.9